Computed forces (±0.009 eV/Å), one bond to hydrogen stretched or pressed. Atoms in the order of the SMILES, hydrogens last

molecule,bond,relaxed length (Å),length (Å),"force on H, away from its neighbour (eV/Å)",energy above the relaxed shape (eV)
O=CCO[SiH2]B(O)O,Si5–H13,1.474,1.622,-1.965,0.162
C=C(C)C(=O)CC(C)=O,C8–H19,1.086,1.411,-4.674,1.028
O=CC[C@H](Cc1ccc(Cl)cc1)[N+](=O)[O-],C4–H19,1.088,1.415,-4.529,1.005